## Tautomeric equilibria, computed (gas phase, 298.15 K, machine-learned potential, ±2 kJ/mol)

tautomer A: tautomer B; ΔH (A to B) (kJ/mol); ΔG (A to B) (kJ/mol); B at equilibrium (%)
N#CC1C=CC=C(Cc2ccccc2)C1=O: N#Cc1cccc(Cc2ccccc2)c1O; -106; -103; >99
CSC1=NCC(=O)C=C1: CSc1ccc(O)cn1; -60; -58; >99
CC(C)(C)C(=O)CC(=O)CC1CO1: CC(C)(C)C(O)=CC(=O)CC1CO1; -13; -10; 99
CC(C)(C)C(O)=CC(O)=CC1CO1: CC(C)(C)C(O)=CC(=O)CC1CO1; -51; -52; >99
CC(C)(C)C(=O)C=C(O)CC1CO1: CC(C)(C)C(O)=CC(=O)CC1CO1; 0; 1; 38
CC(C)(C)C(=O)CC(O)=CC1CO1: CC(C)(C)C(O)=CC(=O)CC1CO1; -42; -39; >99